Computed reaction enthalpies from bond strengths (isolated molecules, 298.15 K, bond dissociation enthalpies in kJ/mol, machine-learned potential, ±2 kJ/mol):

2-acetylthiophene, CC(=O)c1cccs1 + hydrogen, [H][H] → thiophene, c1ccsc1 + acetaldehyde, CC=O: ΔH 5 kJ/mol
  broken: C-C in 2-acetylthiophene, CC(=O)c1cccs1 436, H-H in hydrogen, [H][H] 435
  formed: C-H in thiophene, c1ccsc1 493, C-H in acetaldehyde, CC=O 373

NC(=O)c1coc(S)n1 + hydrogen fluoride, F → NF + O=Cc1coc(S)n1: ΔH 326 kJ/mol
  broken: N-C in NC(=O)c1coc(S)n1 432, F-H in hydrogen fluoride, F 570
  formed: N-F in NF 292, C-H in O=Cc1coc(S)n1 384

CC(=O)Nc1cncc(C#N)c1 + ammonia, N → acetamide, CC(N)=O + N#Cc1cncc(N)c1: ΔH 3 kJ/mol
  broken: C-N in CC(=O)Nc1cncc(C#N)c1 354, N-H in ammonia, N 449
  formed: C-N in acetamide, CC(N)=O 410, N-H in N#Cc1cncc(N)c1 390